Geometry and vibrations, computed (isolated molecules, Å, at the energy minimum)

**CCOc1ccc2ccccc2c1, C12H12O**

Harmonic vibrations (cm^-1): 54, 113, 131, 136, 186, 255, 304, 307, 325, 407, 467, 479, 524, 530, 542, 632, 653, 731, 757, 773, 785, 822, 834, 857, 882, 904, 947, 965, 980, 986, 994, 1041, 1087, 1142, 1151, 1159, 1168, 1190, 1206, 1246, 1287, 1295, 1309, 1386, 1398, 1403, 1430, 1434, 1478, 1494, 1508, 1510, 1532, 1554, 1628, 1648, 1679, 3014, 3053, 3056, 3134, 3140, 3172, 3175, 3179, 3192, 3206, 3207, 3208
Zero-point energy: 5.664 eV
Entropy at 298.15 K (vibrations below 60 cm^-1 counted as 60): 426.7 J/(mol K)
Rotational constants (GHz): 2.227, 0.433, 0.364

25
CCOc1ccc2ccccc2c1 C12H12O
C 0.88 1.01 -4.27
C 0.23 0.56 -2.99
O 1.19 0.73 -1.95
C 0.81 0.40 -0.69
C 1.81 0.59 0.29
C 1.56 0.29 1.60
C 0.30 -0.22 2.00
C 0.01 -0.55 3.35
C -1.22 -1.03 3.71
C -2.22 -1.22 2.72
C -1.96 -0.92 1.41
C -0.70 -0.41 1.01
C -0.42 -0.10 -0.34
H 0.18 0.89 -5.10
H 1.16 2.06 -4.21
H 1.77 0.43 -4.47
H -0.06 -0.49 -3.04
H -0.66 1.16 -2.76
H 2.77 0.98 -0.03
H 2.33 0.44 2.35
H 0.78 -0.40 4.09
H -1.43 -1.28 4.74
H -3.18 -1.61 3.01
H -2.73 -1.06 0.66
H -1.20 -0.25 -1.08

**Cc1ccc(CC(=N)OCC2CC2)cc1, C13H17NO**

Harmonic vibrations (cm^-1): 18, 22, 26, 47, 62, 71, 116, 161, 179, 254, 282, 290, 343, 374, 396, 413, 453, 502, 547, 553, 652, 665, 731, 770, 782, 820, 831, 848, 854, 866, 873, 915, 946, 951, 959, 968, 985, 1012, 1030, 1042, 1045, 1054, 1066, 1078, 1128, 1130, 1140, 1200, 1202, 1203, 1209, 1227, 1230, 1245, 1289, 1314, 1326, 1349, 1363, 1417, 1418, 1444, 1460, 1474, 1476, 1497, 1502, 1510, 1524, 1559, 1624, 1667, 1705, 3039, 3049, 3053, 3097, 3098, 3106, 3128, 3146, 3151, 3167, 3167, 3174, 3182, 3185, 3232, 3245, 3508
Zero-point energy: 7.465 eV
Entropy at 298.15 K (vibrations below 60 cm^-1 counted as 60): 521.2 J/(mol K)
Rotational constants (GHz): 2.441, 0.196, 0.194

32
Cc1ccc(CC(=N)OCC2CC2)cc1 C13H17NO
C -3.39 -3.60 -2.92
C -2.66 -2.79 -1.89
C -3.23 -1.64 -1.34
C -2.54 -0.87 -0.41
C -1.25 -1.23 0.00
C -0.49 -0.38 0.98
C 0.32 0.71 0.32
N 0.42 0.99 -0.91
O 0.99 1.40 1.26
C 1.81 2.48 0.77
C 2.48 3.10 1.95
C 3.72 2.45 2.49
C 3.83 3.74 1.72
C -0.68 -2.38 -0.54
C -1.38 -3.15 -1.47
H -3.14 -4.66 -2.84
H -3.13 -3.27 -3.93
H -4.47 -3.50 -2.80
H -4.22 -1.35 -1.64
H -3.00 0.01 0.00
H 0.19 -0.99 1.57
H -1.17 0.09 1.69
H -0.15 0.35 -1.45
H 1.17 3.19 0.24
H 2.53 2.08 0.06
H 1.83 3.58 2.66
H 3.88 2.48 3.56
H 4.06 1.55 2.00
H 4.24 3.70 0.73
H 4.05 4.64 2.27
H 0.31 -2.68 -0.23
H -0.92 -4.04 -1.88

**CC(=O)O[C@H]1CCC[C@H](CN)C1, C9H17NO2**

Harmonic vibrations (cm^-1): 43, 49, 70, 87, 124, 142, 206, 217, 229, 257, 320, 348, 417, 439, 442, 493, 512, 607, 638, 684, 794, 834, 838, 866, 883, 912, 932, 966, 984, 998, 1043, 1048, 1064, 1071, 1081, 1097, 1121, 1149, 1175, 1187, 1243, 1272, 1288, 1296, 1317, 1330, 1346, 1367, 1382, 1393, 1395, 1398, 1410, 1418, 1430, 1480, 1480, 1487, 1488, 1496, 1505, 1517, 1659, 1796, 2973, 2994, 3005, 3022, 3034, 3039, 3052, 3065, 3065, 3084, 3091, 3096, 3120, 3139, 3180, 3503, 3590
Zero-point energy: 7.043 eV
Entropy at 298.15 K (vibrations below 60 cm^-1 counted as 60): 471.3 J/(mol K)
Rotational constants (GHz): 1.157, 0.676, 0.510

29
CC(=O)O[C@H]1CCC[C@H](CN)C1 C9H17NO2
C -1.01 -3.42 1.11
C -0.55 -2.09 1.64
O -0.90 -1.60 2.67
O 0.33 -1.53 0.79
C 0.85 -0.23 1.17
C 2.19 -0.08 0.47
C 2.03 0.01 -1.04
C 1.07 1.12 -1.43
C -0.29 0.93 -0.77
C -1.25 2.04 -1.17
N -2.59 1.80 -0.64
C -0.14 0.85 0.75
H -1.68 -3.88 1.83
H -1.53 -3.27 0.16
H -0.16 -4.06 0.92
H 0.96 -0.22 2.25
H 2.83 -0.91 0.75
H 2.65 0.83 0.85
H 1.66 -0.94 -1.42
H 3.01 0.18 -1.50
H 0.95 1.17 -2.52
H 1.48 2.09 -1.12
H -0.71 -0.02 -1.12
H -1.23 2.14 -2.27
H -0.90 2.99 -0.76
H -3.20 2.59 -0.84
H -3.01 1.00 -1.10
H -1.10 0.69 1.23
H 0.24 1.81 1.12